Isomers, calculated (isolated molecules, 298.15 K)

C9H11BrO2S (±0.01 eV)

| isomer | ΔH relative to the lowest isomer listed (eV) |
| --- | --- |
| C[S@@](=O)C[C@H](Br)Oc1ccccc1 | 0.000 |
| C[S@@](=O)C[C@@H](Br)Oc1ccccc1 | 0.006 |

C13H19ClN4O4S (±0.014 eV)

| isomer | ΔH relative to the lowest isomer listed (eV) |
| --- | --- |
| NC(=O)[C@@]1(Cl)CCC[C@H](NS(=O)(=O)c2ncccn2)C[C@@H]1CO | 0.000 |
| NC(=O)[C@@]1(Cl)CCC[C@@H](NS(=O)(=O)c2ncccn2)C[C@H]1CO | 0.011 |
| NC(=O)[C@@]1(Cl)CCC[C@H](NS(=O)(=O)c2ncccn2)C[C@H]1CO | 0.055 |
| NC(=O)[C@@]1(Cl)CCC[C@@H](NS(=O)(=O)c2ncccn2)C[C@@H]1CO | 0.084 |

C9H18O2S (±0.01 eV)

| isomer | ΔH relative to the lowest isomer listed (eV) |
| --- | --- |
| CC[C@H]1CC[C@H](S(C)(=O)=O)CC1 | 0.000 |
| CC[C@H]1CC[C@@H](S(C)(=O)=O)CC1 | 0.075 |

C6H10O3 (±0.008 eV)

| isomer | ΔH relative to the lowest isomer listed (eV) |
| --- | --- |
| CC(=O)O[C@@H](C)[C@H]1CO1 | 0.000 |
| CC(=O)O[C@@H](C)[C@@H]1CO1 | 0.023 |

C15H16N6O2S (±0.015 eV)

| isomer | ΔH relative to the lowest isomer listed (eV) |
| --- | --- |
| C#C/C(=N\c1ccnnc1OC[C@@H]1CCSC1)c1nonc1NC | 0.000 |
| C#C/C(=N/c1ccnnc1OC[C@@H]1CCSC1)c1nonc1NC | 0.227 |

C8H12N2 (±0.02 eV)

| isomer | ΔH relative to the lowest isomer listed (eV) |
| --- | --- |
| C[C@@H]1CCCc2nc[nH]c21 | 0.000 |
| CNc1c(C)cncc1C | 0.511 |
| N#C[C@@H]1CC[C@H]2CCN[C@H]21 | 0.604 |
| c1n[nH]c2c1CCCCC2 | 0.624 |
| CNCc1cccnc1C | 0.704 |
| CN(C)Cc1ccccn1 | 0.953 |
| Cc1cccc(NN)c1C | 1.106 |
| CC(C)(C)c1ccnnc1 | 1.311 |
| N#C[C@@]12CCCC[C@@H]1NC2 | 1.312 |
| CCNNc1ccccc1 | 1.421 |
| N#C[C@@H]1CCCC[C@H]2N[C@@H]12 | 1.508 |
| C#C[C@@]1(C)N[C@@H]2NCC[C@@H]21 | 3.030 |

C20H38NOPSi (±0.015 eV)

| isomer | ΔH relative to the lowest isomer listed (eV) |
| --- | --- |
| CC[C@@]1(P(C)C)CC[C@@H](C(=O)[C@@H]2N[C@@H]3CCC[C@@H]32)[C@@H]([Si](C)(C)C)C1 | 0.000 |
| CC[C@@]1(P(C)C)CC[C@@H](C(=O)[C@H]2N[C@@H]3CCC[C@H]23)[C@@H]([Si](C)(C)C)C1 | 0.006 |

C7H10FNO (±0.009 eV)

| isomer | ΔH relative to the lowest isomer listed (eV) |
| --- | --- |
| CC#CC/C(=N\CF)OC | 0.000 |
| CC#CC/C(=N/CF)OC | 0.152 |